Calculated bonds broken and formed (gas phase, 298.15 K, bond dissociation enthalpies in kcal/mol, from a machine-learned potential, ±0.6 kcal/mol)

CC(=O)C1CC(=O)N(C(N)=O)C1 + hydrogen bromide, Br → NC(=O)N1CC(Br)CC1=O + acetaldehyde, CC=O
Broken: C-C in CC(=O)C1CC(=O)N(C(N)=O)C1 80.5, Br-H in hydrogen bromide, Br 87.2
Formed: C-Br in NC(=O)N1CC(Br)CC1=O 67.6, C-H in acetaldehyde, CC=O 89.1
ΔH = 167.7 - 156.7 = 11.0 kcal/mol